Calculated isomers of C13H10FNO (isolated molecules, 298.15 K, machine-learned potential, ±0.3 kcal/mol):

isomer: ΔH relative to the lowest isomer listed (kcal/mol)
C=C/C=C(\C(=O)CF)c1ccc(C#N)cc1: 1.3
C=C/C=C(/C(=O)CF)c1ccc(C#N)cc1: 0.0